Reaction enthalpies from bond strengths, calculated (isolated molecules, 298.15 K, bond dissociation enthalpies in kJ/mol, ±3 kJ/mol)

C#CCOC(=O)c1cccc(C)c1 + ClCl (chlorine) → C#CCl (chloroacetylene) + Cc1cccc(C(=O)OCCl)c1: ΔH -49.0 kJ/mol
  broken: C-C in C#CCOC(=O)c1cccc(C)c1 505.8, Cl-Cl in ClCl (chlorine) 242.0
  formed: C-Cl in C#CCl (chloroacetylene) 458.6, C-Cl in Cc1cccc(C(=O)OCCl)c1 338.2